Heats of reaction (calculated, gas phase, 298.15 K, ±0.7 kcal/mol):

reaction,type,heat of reaction (kcal/mol),Gibbs energy of reaction (kcal/mol)
NC(=O)c1cscc1C1CC1 + [H][H] = CC(C)c1cscc1C(N)=O,opening of the three-membered ring with hydrogen,-36.5,-28.7
NC(=O)c1cscc1CO + ClCl = NC(=O)c1c(CO)csc1Cl + Cl,chlorination of the aromatic ring,-24.6,-24.1
NC(=O)c1cscc1Cc1ccccc1 + C = Cc1cscc1Cc1ccccc1 + NC=O,exchange of groups with methane,8.2,5.1
NC(=O)c1cscc1O + C = Cc1cscc1O + NC=O,exchange of groups with methane,14.0,11.3
NC(=O)c1cscc1[N+](=O)[O-] + O[N+](=O)[O-] = NC(=O)c1c([N+](=O)[O-])csc1[N+](=O)[O-] + O,nitration of the aromatic ring with nitric acid,-19.4,-19.1
NCc1ccsc1 + O[N+](=O)[O-] = NCc1cscc1[N+](=O)[O-] + O,nitration of the aromatic ring with nitric acid,-29.2,-27.2
NCc1cscc1-c1ccccc1 + ClCl = NCc1cscc1-c1ccccc1Cl + Cl,chlorination of the aromatic ring,-28.8,-28.5
NCc1cscc1Br + Cl = NCc1cscc1Cl + Br,exchange of bromine for chlorine,1.5,1.5